Calculated positions (Å), relaxed positions (Å), forces (kcal/mol/Å, ±0.2) and work on the way back, half of force times distance (kcal/mol), a distorted molecule. Atoms in the order of the SMILES, hydrogens last

# C#C/C=C/[C@@H](C=O)CC(C)=O

atom x y z x0 y0 z0 Fx Fy Fz work
C1 5.002 -0.296 -1.399 4.819 -0.406 -1.318 -277.8 135.2 119.2 22.8
C2 3.861 0.112 -0.872 3.779 -0.007 -0.852 125.9 -78.0 -89.0 -1.4
C3 2.554 0.489 -0.466 2.567 0.485 -0.286 -19.0 63.9 98.0 8.6
C4 1.233 0.052 -0.577 1.356 0.027 -0.631 458.6 -168.5 -153.0 34.4
C5 0.184 0.496 -0.228 0.075 0.552 -0.058 -357.0 146.9 314.0 50.3
C6 -0.619 1.165 -1.116 -0.646 1.327 -1.148 -144.3 167.0 -120.4 17.4
O7 -1.814 1.023 -1.605 -1.684 0.971 -1.647 117.3 -16.4 54.1 6.9
C8 -0.821 -0.517 0.542 -0.820 -0.551 0.476 72.3 -88.7 42.8 0.1
C9 -2.086 -0.108 1.415 -2.053 0.003 1.165 137.7 81.6 -130.2 23.1
C10 -3.220 -0.933 1.278 -3.221 -0.932 1.300 -111.9 67.1 -70.1 -0.7
O11 -1.873 1.083 1.580 -2.078 1.137 1.588 -62.9 15.0 62.2 7.1
H12 5.729 -0.831 -1.684 5.727 -0.760 -1.738 122.5 -78.7 -45.2 -1.7
H13 2.685 1.262 0.439 2.656 1.265 0.460 -11.5 -22.9 -47.8 -0.4
H14 1.328 -0.799 -1.199 1.279 -0.755 -1.379 -20.7 -27.5 -24.5 2.1
H15 0.367 1.377 0.770 0.302 1.268 0.736 -10.6 -41.6 -67.0 3.8
H16 -0.166 2.283 -1.267 -0.138 2.246 -1.488 -17.2 -52.9 -10.4 1.9
H17 -0.060 -1.128 1.293 -0.277 -1.153 1.211 -42.2 24.8 -44.3 6.1
H18 -1.045 -1.134 -0.307 -1.126 -1.224 -0.325 -14.8 -27.1 0.9 1.8
H19 -3.993 -0.587 1.913 -3.958 -0.516 1.978 -22.3 7.8 16.7 0.4
H20 -3.000 -1.847 1.537 -2.895 -1.914 1.644 25.4 -117.4 25.5 6.6
H21 -3.788 -0.978 0.140 -3.667 -1.064 0.313 52.6 10.6 68.6 8.7

Sum of the work: 197.9 kcal/mol. Energy above the relaxed shape: 193.6 kcal/mol